**Isomers, computed (isolated molecules, 298.15 K)**

**C13H20 (±1 kJ/mol)**

isomer: relative enthalpy (kJ/mol)
C#C[C@H]1CCC[C@H]2CCCC[C@H]2C1: 4.5
C#C[C@H]1CCC[C@H]2CCCC[C@@H]2C1: 0.0
C#C[C@H]1CCC[C@@H]2CCCC[C@H]2C1: 0.6
C#C[C@H]1CCC[C@@H]2CCCC[C@@H]2C1: 10.6

**C9H15NO (±0.9 kJ/mol)**

C=C(C)/C(CC1CCC1)=N\O: 13.3
C=C(C)/C(CC1CCC1)=N/O: 0.0

**C8H17ClSi (±1.9 kJ/mol)**

C[Si](C)(C)[C@H]1CC[C@H](Cl)C1: 0.0
C[Si](C)(C)[C@H]1CCC[C@@H]1Cl: 0.5

**C17H29N5O2 (±1.4 kJ/mol)**

CC(C)[C@H]1C[C@H](CCc2nnn[nH]2)[C@H](C(=O)[C@@H]2COC[C@H](N)C2)C1: 13.8
CC(C)[C@H]1C[C@H](CCc2nnn[nH]2)[C@H](C(=O)[C@H]2COC[C@H](N)C2)C1: 30.1
CC(C)[C@H]1C[C@H](CCc2nnn[nH]2)[C@@H](C(=O)[C@@H]2COC[C@H](N)C2)C1: 0.0
CC(C)[C@H]1C[C@H](CCc2nnn[nH]2)[C@@H](C(=O)[C@H]2COC[C@H](N)C2)C1: 9.2

**C14H25NOS (±1.1 kJ/mol)**

CC(=O)N[C@H]1CCCC[C@@H]1CC[C@H]1CCCS1: 8.9
CC(=O)N[C@H]1CCCC[C@H]1CC[C@H]1CCCS1: 7.9
CC(=O)N[C@H]1CCCC[C@H]1CC[C@@H]1CCCS1: 10.7
CC(=O)N[C@H]1CCCC[C@@H]1CC[C@@H]1CCCS1: 0.0

**C9H13NOS (±0.9 kJ/mol)**

CS/C=C/C=C\C=C\NC(C)=O: 3.2
CS/C=C/C=C/C=C\NC(C)=O: 0.0
CS/C=C/C=C/C=C/NC(C)=O: 0.5
CS/C=C/C=C\C=C/NC(C)=O: 5.7

**C8H16O2S (±0.9 kJ/mol)**

CS(=O)(=O)[C@@H]1CC[C@H](C)CC1: 7.0
CS(=O)(=O)[C@@H]1CC[C@@H](C)CC1: 0.0

**C4H9ClN2 (±0.7 kJ/mol)**

NN[C@H]1CC[C@@H]1Cl: 0.0
NN[C@H]1CC[C@H]1Cl: 0.6